Enthalpies of isomers (calculated, gas phase, 298.15 K)

C15H15N3O4 (±1.3 kJ/mol)

isomer: enthalpy above the lowest of these (kJ/mol)
O=C[C@@]1(O)C[C@@H]2OC[C@H]([C@@H](O)c3cc4ccncc4nn3)[C@H]21: 0.0
O=C[C@@]1(O)C[C@H]2OC[C@@H]([C@@H](O)c3cc4ccncc4nn3)[C@@H]21: 3.4
O=C[C@@]1(O)C[C@@H]2OC[C@@H]([C@H](O)c3cc4ccncc4nn3)[C@H]21: 11.9

C4H7N5OS (±2 kJ/mol)

CC(=O)n1nnc(S)c1NN: 0.0
CSc1nnnc(NO)c1N: 116.8

C13H13NO2 (±1.1 kJ/mol)

Cc1ccc(/C=C/C=C/C=C/[N+](=O)[O-])cc1: 0.0
Cc1ccc(/C=C/C=C\C=C\[N+](=O)[O-])cc1: 5.9
Cc1ccc(/C=C/C=C/C=C\[N+](=O)[O-])cc1: 8.1
Cc1ccc(/C=C/C=C\C=C/[N+](=O)[O-])cc1: 17.7

C12H21N3O (±3 kJ/mol)

CC(C)CC(=O)N[C@@H]1CCC[C@@H](C#N)NC1: 0.0
CO[C@@H](C(C)(C)C)C(C)(C)c1ncncn1: 62.9
CCO[C@@H]1CC[C@H](C(C)(C)C)c2n[nH]nc21: 86.7
C(=N/C1NCCCN1)/[C@@H]1CC[C@@H]2CO[C@@H]2C1: 201.3
C#C[C@@H]1N[C@H]2CNCN[C@@]2(OC)CC[C@@H]1C: 260.6